Relaxed molecules: calculated positions (Å); atoms in no particular order

{"atoms": ["H", "N", "O", "H", "H", "C", "O", "H", "H", "H", "H", "H", "H", "C", "C", "C", "O"],
 "positions": [[-1.75, -2.14, -0.99], [-2.15, -0.16, -1.47], [1.34, -0.09, 1.88], [0.3, -1.79, 0.32], [-2.76, -0.01, -0.68], [1.27, 0.52, 0.84], [-1.24, -0.75, 1.18], [-0.69, -0.71, 1.97], [2.81, 1.92, 1.3], [-1.65, 0.71, -1.62], [-0.51, -1.35, -1.97], [2.63, 1.54, -0.44], [1.45, 2.58, 0.35], [-0.39, -0.97, 0.11], [2.1, 1.72, 0.5], [-1.2, -1.21, -1.14], [0.43, 0.2, -0.14]]}

Bonds of each atom but hydrogen, with their lengths:
N2: H5 1.01, H10 1.01, C16 1.45
O3: C6 1.21
C6: O3 1.21, C15 1.50, O17 1.33
O7: H8 0.96, C14 1.38
C14: H4 1.09, O7 1.38, C16 1.51, O17 1.45
C15: C6 1.50, H9 1.09, H12 1.09, H13 1.09
C16: H1 1.09, N2 1.45, H11 1.09, C14 1.51
O17: C6 1.33, C14 1.45

Double bond: O3=C6

C14 [C@@H]: H4, O7, C16 clockwise seen from O17

SMILES: CC(=O)O[C@@H](O)CN

Atoms in the order of the SMILES: C15, C6, O3, O17, C14, O7, C16, N2

{"atoms": ["H", "H", "C", "H", "H", "H", "C", "H", "C", "H", "H", "H", "H", "H", "C", "H", "H", "O", "C", "O", "C", "C", "C", "C", "H"],
 "positions": [[2.94, -1.11, -1.25], [-2.7, -1.73, 4.03], [-0.59, 0.31, -2.39], [-1.09, -2.15, 3.36], [-1.58, 0.65, -2.66], [1.21, -0.26, 0.24], [-0.87, 1.4, -0.23], [-1.01, 2.44, -0.49], [-2.1, -1.81, 3.13], [3.17, 1.19, -0.22], [1.37, -1.72, -1.76], [1.74, 2.18, 0.07], [-1.98, 1.69, 1.53], [2.15, -0.4, -2.65], [-0.08, 0.58, -1.19], [2.31, 1.93, -1.58], [-0.05, -0.27, -3.12], [-0.85, -1.34, 0.89], [-1.43, 0.99, 0.92], [-2.07, -0.49, 2.57], [-1.39, -0.4, 1.41], [2.18, 1.45, -0.61], [1.98, -0.82, -1.66], [1.31, 0.2, -0.74], [-2.55, -2.51, 2.43]]}

Bonds of each atom but hydrogen, with their lengths:
C3: H5 1.08, C15 1.33, H17 1.08
C7: H8 1.08, C15 1.49, C19 1.34
C9: H2 1.08, H4 1.09, O20 1.43, H25 1.09
C15: C3 1.33, C7 1.49, C24 1.51
O18: C21 1.20
C19: C7 1.34, H13 1.08, C21 1.47
O20: C9 1.43, C21 1.35
C21: O18 1.20, C19 1.47, O20 1.35
C22: H10 1.10, H12 1.09, H16 1.09, C24 1.53
C23: H1 1.08, H11 1.09, H14 1.09, C24 1.53
C24: H6 1.09, C15 1.51, C22 1.53, C23 1.53

Double bonds: C3=C15, C7=C19, O18=C21

C7=C19 Z: C15 and C21 on the same side

SMILES: C=C(/C=C\C(=O)OC)C(C)C

Atoms in the order of the SMILES: C3, C15, C7, C19, C21, O18, O20, C9, C24, C22, C23